# Calculated isomers (isolated molecules, 298.15 K, ±0.03 eV)

## C11H11ClN4O

{"isomer": "Clc1cnc(Cc2c[nH]c3c2COCC3)nn1", "enthalpy_above_the_lowest_of_these_ev": 0.234}
{"isomer": "C[C@@H](/N=C/c1c[nH]nn1)Oc1cccc(Cl)c1", "enthalpy_above_the_lowest_of_these_ev": 0.000}

## C7H12N2OS

{"isomer": "C=CCNC(=S)NCC(C)=O", "enthalpy_above_the_lowest_of_these_ev": 0.687}
{"isomer": "CC(C)(C)OCc1ncsn1", "enthalpy_above_the_lowest_of_these_ev": 0.588}
{"isomer": "CC[C@@](C)(CO)c1ncsn1", "enthalpy_above_the_lowest_of_these_ev": 0.173}
{"isomer": "CC(=O)N1CN[C@@H]2CSC[C@@H]21", "enthalpy_above_the_lowest_of_these_ev": 0.000}